Molecules in contact, calculated (isolated molecules, best geometry found, against the relaxed molecules far apart, ±0.1 kcal/mol)

| pair | binding energy (kcal/mol) |
| --- | --- |
| N[C@@H]1C=CC1 with c1ccccc1 | 3.9 |